**Proton affinities (computed, gas phase, 298.15 K, from a machine-learned potential, ±1.9 kJ/mol)**

CCC1CCOCC1

ion formed      atom  proton affinity (kJ/mol)
CCC1CC[OH+]CC1  O     832

CNc1n[nH]cc1O

ion formed          atom  proton affinity (kJ/mol)
CNc1[nH+][nH]cc1O   N     942
C[NH2+]c1n[nH]cc1O  N     922

CSC1CCCC1Cl

ion formed       atom  proton affinity (kJ/mol)
C[SH+]C1CCCC1Cl  S     852

c1ccnnc1

ion formed    atom  proton affinity (kJ/mol)
c1cc[nH+]nc1  N     913

S=C=NCc1ccco1

ion formed         atom  proton affinity (kJ/mol)
S=C=[NH+]Cc1ccco1  N     819
[SH+]=C=NCc1ccco1  S     803

C#CCNCN

ion formed    atom  proton affinity (kJ/mol)
C#CC[NH2+]CN  N     935
C#CCNC[NH3+]  N     934

COC(=N)CCN

ion formed       atom  proton affinity (kJ/mol)
COC(=[NH2+])CCN  N     983
COC(=N)CC[NH3+]  N     972

OCOCn1cnnn1

ion formed       atom  proton affinity (kJ/mol)
OCOCn1c[nH+]nn1  N     880
OCOCn1cn[nH+]n1  N     874
OCOCn1cnn[nH+]1  N     836
OC[OH+]Cn1cnnn1  O     734

C=CCNCS(C)(=O)=O

ion formed             atom  proton affinity (kJ/mol)
C=CC[NH2+]CS(C)(=O)=O  N     904

C#CCOP(=O)(O)OC

ion formed            atom  proton affinity (kJ/mol)
C#CCOP(O)(=[OH+])OC   O     880
C#CCOP(=O)(O)[OH+]C   O     772
C#CC[OH+]P(=O)(O)OC   O     754
C#CCOP(=O)([OH2+])OC  O     746

CC(=O)c1nccnn1

ion formed          atom  proton affinity (kJ/mol)
CC(=O)c1nccn[nH+]1  N     888
CC(=O)c1nncc[nH+]1  N     856
CC(=O)c1ncc[nH+]n1  N     848
CC(=[OH+])c1nccnn1  O     837

OCC1C=CNC=C1

ion formed         atom  proton affinity (kJ/mol)
OCC1C=C[NH2+]C=C1  N     893
[OH2+]CC1C=CNC=C1  O     844